## Electron affinities of radicals, computed (gas phase, 298.15 K, ±2 kJ/mol)

radical	anion	electron affinity (kJ/mol)
O=C[N]Cc1cnns1	O=C[N-]Cc1cnns1	348
O=C[N]Nc1nnon1	O=C[N-]Nc1nnon1	284
O=CN[N]c1nnon1	O=CN[N-]c1nnon1	268
O=C[N]c1nnno1	O=C[N-]c1nnno1	420